## Computed acidities (isolated molecules, 298.15 K, from a machine-learned potential, ±0.02 eV)

### CCC1NC(=O)NC1=O

| ion formed | atom | deprotonation enthalpy (eV) |
| --- | --- | --- |
| CCC1NC(=O)[N-]C1=O | N | 14.816 |
| CCC1[N-]C(=O)NC1=O | N | 15.028 |
| CC[c-]1[nH]c(=O)[nH]c1=O | C | 15.599 |

### CC(=O)C1CCCS1

| ion formed | atom | deprotonation enthalpy (eV) |
| --- | --- | --- |
| CC(=O)[C-]1CCCS1 | C | 15.712 |
| [CH2-]C(=O)C1CCCS1 | C | 15.775 |

### O=[N+]([O-])CCO

| ion formed | atom | deprotonation enthalpy (eV) |
| --- | --- | --- |
| O=[N+]([O-])[CH-]CO | C | 15.065 |
| O=[N+]([O-])CC[O-] | O | 15.640 |

### OCn1nnc(O)n1

| ion formed | atom | deprotonation enthalpy (eV) |
| --- | --- | --- |
| [O-]c1nnn(CO)n1 | O | 14.537 |

### C#CC=C(C)CC

| ion formed | atom | deprotonation enthalpy (eV) |
| --- | --- | --- |
| [C-]#CC=C(C)CC | C | 16.272 |

### CC(CN)C1CC1

| ion formed | atom | deprotonation enthalpy (eV) |
| --- | --- | --- |
| CC(C[NH-])C1CC1 | N | 17.156 |